## Tautomers, computed (gas phase, 298.15 K, ±0.4 to 1 kcal/mol)

tautomer A: tautomer B, ΔH (A to B) (kcal/mol), ΔG (A to B) (kcal/mol), B at equilibrium (%)
- O=Cc1cccc(C(=O)NCc2ccccc2)c1: O=Cc1cccc(C(O)=NCc2ccccc2)c1, 12.9, 13.1, <1
- CC(=O)N[SiH2]OCOC(F)(F)F: C=C(O)N[SiH2]OCOC(F)(F)F, 24.3, 24.7, <1
- CC(=O)N[SiH2]OCOC(F)(F)F: CC(O)=N[SiH2]OCOC(F)(F)F, 13.2, 13.3, <1
- CC(=O)c1cnccc1C: C=C(O)c1cnccc1C, 11.7, 11.7, <1
- O=CCNC(=O)CF: OC=CNC(O)=CF, 33.4, 33.9, <1
- O=CCNC(=O)CF: O=CCNC(O)=CF, 28.0, 28.3, <1
- O=CCNC(=O)CF: O=C(CF)NC=CO, 3.9, 5.0, <1
- O=CCNC(=O)CF: O=CCN=C(O)CF, 16.3, 16.5, <1
- NCc1ccc2nc[nH]c2c1: NCc1ccc2[nH]cnc2c1, 0.2, 0.2, 40
- COC(=O)c1n[nH]c(NC(=O)c2cc(CCO)cnc2Cl)c1OC: COC(=O)c1n[nH]c(N=C(O)c2cc(CCO)cnc2Cl)c1OC, 9.4, 9.7, <1
- COC(=O)c1n[nH]c(NC(=O)c2cc(CCO)cnc2Cl)c1OC: COC(=O)C1N=NC(N=C(O)c2cc(CCO)cnc2Cl)=C1OC, 32.1, 32.0, <1
- COC(=O)c1n[nH]c(NC(=O)c2cc(CCO)cnc2Cl)c1OC: COC(=O)C1=NN=C(N=C(O)c2cc(CCO)cnc2Cl)C1OC, 29.4, 29.3, <1
- COC(=O)c1n[nH]c(NC(=O)c2cc(CCO)cnc2Cl)c1OC: COC(=O)c1[nH][nH]c(=NC(=O)c2cc(CCO)cnc2Cl)c1OC, 17.3, 16.7, <1